## Conformers, calculated (gas phase, atoms numbered as in the SMILES, hydrogens last, ±0.4 kJ/mol)

### O=[N+]([O-])c1ccc([C@H]2N[C@H]2c2ccco2)cc1

{"conformer": "1", "shape": "O1-N2-C4-C5 -180°; C6-C7-C8-N9 1°; N9-C10-C11-C12 -14°", "energy_above_the_lowest_kj_per_mol": 0.00}
{"conformer": "2", "shape": "O1-N2-C4-C5 -179°; C6-C7-C8-N9 -5°; N9-C10-C11-C12 107°", "energy_above_the_lowest_kj_per_mol": 5.74}
{"conformer": "3", "shape": "O1-N2-C4-C5 -179°; C6-C7-C8-N9 -173°; N9-C10-C11-C12 -156°", "energy_above_the_lowest_kj_per_mol": 7.26}
{"conformer": "4", "shape": "O1-N2-C4-C5 179°; C6-C7-C8-N9 -141°; N9-C10-C11-C12 -12°", "energy_above_the_lowest_kj_per_mol": 11.54}

### O=[N+]([O-])c1ccc([C@H]2N[C@@H]2c2ccco2)cc1

{"conformer": "1", "shape": "O1-N2-C4-C5 -1°; C6-C7-C8-N9 -33°; N9-C10-C11-C12 3°", "energy_above_the_lowest_kj_per_mol": 0.00}
{"conformer": "2", "shape": "O1-N2-C4-C5 1°; C6-C7-C8-N9 -133°; N9-C10-C11-C12 7°", "energy_above_the_lowest_kj_per_mol": 5.85}
{"conformer": "3", "shape": "O1-N2-C4-C5 0°; C6-C7-C8-N9 89°; N9-C10-C11-C12 3°", "energy_above_the_lowest_kj_per_mol": 6.02}
{"conformer": "4", "shape": "O1-N2-C4-C5 0°; C6-C7-C8-N9 64°; N9-C10-C11-C12 133°", "energy_above_the_lowest_kj_per_mol": 8.43}

### O=[N+]([O-])c1ccc([C@H]2N[C@@H]2c2ccncc2)cc1

{"conformer": "1", "shape": "O1-N2-C4-C5 0°; C6-C7-C8-N9 -10°; N9-C10-C11-C12 -33°", "energy_above_the_lowest_kj_per_mol": 0.00}
{"conformer": "2", "shape": "O1-N2-C4-C5 179°; C6-C7-C8-N9 -32°; N9-C10-C11-C12 166°", "energy_above_the_lowest_kj_per_mol": 1.96}
{"conformer": "3", "shape": "O1-N2-C4-C5 1°; C6-C7-C8-N9 168°; N9-C10-C11-C12 -108°", "energy_above_the_lowest_kj_per_mol": 7.56}

### OB(O)[C@H]1N[C@H]1Cl

{"conformer": "1", "shape": "H8-O1-B2-O3 -179°; O1-B2-O3-H9 -1°; O1-B2-C4-N5 -2°; hydrogen bond O1-H···N5 2.29 Å", "energy_above_the_lowest_kj_per_mol": 0.00}
{"conformer": "2", "shape": "H8-O1-B2-O3 4°; O1-B2-O3-H9 -178°; O1-B2-C4-N5 1°", "energy_above_the_lowest_kj_per_mol": 11.65}
{"conformer": "3", "shape": "H8-O1-B2-O3 177°; O1-B2-O3-H9 170°; O1-B2-C4-N5 130°", "energy_above_the_lowest_kj_per_mol": 21.03}
{"conformer": "4", "shape": "H8-O1-B2-O3 5°; O1-B2-O3-H9 -1°; O1-B2-C4-N5 -3°", "energy_above_the_lowest_kj_per_mol": 21.16}

12
OB(O)[C@H]1N[C@H]1Cl conformer 1, 0.00 kJ/mol
O 1.2315 -1.1266 -1.0253
B -0.0077 -0.5817 -1.0488
O -0.7308 -0.5337 -2.1965
C -0.6484 -0.0121 0.2680
N 0.2199 -0.1994 1.4739
C -0.0342 1.1273 0.9877
Cl 1.3358 2.0051 0.3286
H 1.5873 -1.0865 -0.1303
H -0.2478 -0.9031 -2.9387
H -1.7194 -0.0968 0.4096
H -0.3207 -0.3805 2.3107
H -0.6656 1.7880 1.5611

12
OB(O)[C@H]1N[C@H]1Cl conformer 2, 11.65 kJ/mol
O -0.1177 1.8134 0.4717
B 0.5969 0.8645 -0.1838
O 1.4649 1.2497 -1.1621
C 0.4058 -0.6290 0.2464
N -0.5540 -0.9608 1.3424
C -0.8840 -1.3197 -0.0051
Cl -2.1756 -0.4791 -0.8544
H 0.0332 2.6940 0.1217
H 1.9064 0.5204 -1.5966
H 1.2793 -1.2725 0.2509
H -1.0417 -0.1059 1.5957
H -0.9134 -2.3749 -0.2268

12
OB(O)[C@H]1N[C@H]1Cl conformer 3, 21.03 kJ/mol
O -1.3715 -1.6358 1.2242
B -0.9251 -0.4924 0.6378
O -1.7730 0.5623 0.6849
C 0.4742 -0.4774 -0.0925
N 0.5893 0.0669 -1.4951
C 1.2621 0.7336 -0.4220
Cl 0.7319 2.3396 0.0829
H -0.7725 -2.3746 1.1272
H -1.3702 1.3866 0.4035
H 1.0805 -1.3711 0.0158
H -0.2656 0.5632 -1.7274
H 2.3399 0.6993 -0.4394

12
OB(O)[C@H]1N[C@H]1Cl conformer 4, 21.16 kJ/mol
O -1.4511 -0.6847 0.6833
B -0.1821 -0.9452 0.2590
O 0.5610 -2.0282 0.6203
C 0.4597 0.0561 -0.7533
N -0.3438 1.2060 -1.2730
C 0.7338 1.4593 -0.3617
Cl 0.3941 2.0041 1.2777
H -1.8083 -1.2862 1.3366
H 0.1386 -2.6354 1.2286
H 1.1355 -0.3568 -1.4918
H -1.2234 1.2245 -0.7651
H 1.5860 1.9864 -0.7606